Relaxed molecules, computed positions (Å). Atoms in the order of the SMILES, hydrogens last

Fc1ccc([C@@H](Br)CC[SiH3])cc1:

atom	x (Å)	y (Å)	z (Å)
F1	-1.753	2.056	3.781
C2	-1.108	1.768	2.639
C3	-1.568	2.309	1.455
C4	-0.892	1.995	0.279
C5	0.222	1.160	0.292
C6	0.909	0.815	-0.993
Br7	2.692	1.657	-1.039
C8	1.074	-0.676	-1.247
C9	-0.276	-1.390	-1.333
Si10	-0.085	-3.218	-1.691
C11	0.663	0.641	1.511
C12	0.001	0.939	2.693
H13	-2.432	2.955	1.459
H14	-1.236	2.411	-0.658
H15	0.386	1.279	-1.825
H16	1.684	-1.110	-0.453
H17	1.634	-0.806	-2.175
H18	-0.891	-0.938	-2.118
H19	-0.827	-1.268	-0.398
H20	-1.402	-3.879	-1.779
H21	0.632	-3.403	-2.969
H22	0.704	-3.853	-0.615
H23	1.541	0.009	1.541
H24	0.329	0.545	3.642

C#CCC(=C)CO/C=C/CF:

atom	x (Å)	y (Å)	z (Å)
C1	-3.937	2.855	0.178
C2	-3.094	2.010	0.012
C3	-2.068	0.992	-0.185
C4	-0.669	1.433	0.169
C5	-0.360	2.637	0.647
C6	0.391	0.411	-0.093
O7	0.043	-0.783	0.604
C8	0.867	-1.834	0.423
C9	1.995	-1.882	-0.294
C10	2.770	-3.144	-0.367
F11	2.716	-3.678	-1.657
H12	-4.688	3.592	0.320
H13	-2.080	0.667	-1.229
H14	-2.314	0.109	0.406
H15	0.662	2.887	0.893
H16	-1.120	3.390	0.798
H17	1.366	0.768	0.246
H18	0.453	0.184	-1.163
H19	0.507	-2.699	0.963
H20	2.368	-1.029	-0.841
H21	2.367	-3.894	0.314
H22	3.825	-2.989	-0.146

N=C(C[N+](=O)[O-])OCCl:

atom	x (Å)	y (Å)	z (Å)
N1	1.369	0.331	-0.128
C2	0.149	0.018	-0.087
C3	-1.058	0.829	0.333
N4	-0.671	1.950	1.228
O5	0.030	2.827	0.738
O6	-1.066	1.917	2.379
O7	-0.295	-1.194	-0.475
C8	0.722	-2.047	-0.975
Cl9	-0.063	-3.534	-1.485
H10	1.515	1.293	0.163
H11	-1.760	0.207	0.875
H12	-1.528	1.271	-0.542
H13	1.212	-1.592	-1.829
H14	1.442	-2.276	-0.196